Conformers of CP(C)N1CC[C@H]1[C@H](N)C(=O)O/C=N\O, computed (isolated molecules, atoms numbered as in the SMILES, hydrogens last, ±0.1 kcal/mol)

conformer: shape, relative energy (kcal/mol)
1: C1-P2-N4-C5 37°; C6-C7-C8-N9 50°; C7-C8-N9-H28 -173°; C7-C8-C10-O11 135°; C8-C10-O12-C13 -177°, 0.00
2: C1-P2-N4-C5 36°; C6-C7-C8-N9 52°; C7-C8-N9-H28 47°; C7-C8-C10-O11 -89°; C8-C10-O12-C13 -180°, 0.64
3: C1-P2-N4-C5 81°; C6-C7-C8-N9 52°; C7-C8-N9-H28 -174°; C7-C8-C10-O11 130°; C8-C10-O12-C13 -179°, 0.70
4: C1-P2-N4-C5 30°; C6-C7-C8-N9 -167°; C7-C8-N9-H28 48°; C7-C8-C10-O11 107°; C8-C10-O12-C13 174°, 0.96